Conformers (computed, gas phase, atoms numbered as in the SMILES, hydrogens last, from a machine-learned potential, ±0.1 kcal/mol)

**OCc1nccnc1OC(F)(F)F**

conformer: shape, ΔE (kcal/mol)
1: H14-O1-C2-C3 1°; O1-C2-C3-N4 -1°; N7-C8-O9-C10 -1°; C8-O9-C10-F11 -180°; hydrogen bond O1-H···N4 2.03 Å, 0.00
2: H14-O1-C2-C3 161°; O1-C2-C3-N4 108°; N7-C8-O9-C10 -4°; C8-O9-C10-F11 -178°, 3.75

**OCc1ncnc(OC(F)(F)F)c1F**

1: H15-O1-C2-C3 1°; O1-C2-C3-N4 -1°; N6-C7-O8-C9 1°; C7-O8-C9-F10 61°; hydrogen bond O1-H···N4 2.02 Å, 0.00
2: H15-O1-C2-C3 0°; O1-C2-C3-N4 0°; N6-C7-O8-C9 -87°; C7-O8-C9-F10 63°; hydrogen bond O1-H···N4 2.03 Å, 2.52
3: H15-O1-C2-C3 71°; O1-C2-C3-N4 124°; N6-C7-O8-C9 0°; C7-O8-C9-F10 180°, 2.53
4: H15-O1-C2-C3 -4°; O1-C2-C3-N4 3°; N6-C7-O8-C9 180°; C7-O8-C9-F10 -180°; hydrogen bond O1-H···N4 2.03 Å, 3.68
5: H15-O1-C2-C3 173°; O1-C2-C3-N4 106°; N6-C7-O8-C9 0°; C7-O8-C9-F10 62°, 3.70

**OCc1ncnn1C(F)(F)F**

1: H12-O1-C2-C3 -3°; O1-C2-C3-N4 2°; N6-N7-C8-F9 60°; hydrogen bond O1-H···N4 2.09 Å, 0.00
2: H12-O1-C2-C3 -69°; O1-C2-C3-N4 114°; N6-N7-C8-F9 42°, 1.17
3: H12-O1-C2-C3 86°; O1-C2-C3-N4 114°; N6-N7-C8-F9 -74°, 1.93
4: H12-O1-C2-C3 -168°; O1-C2-C3-N4 -119°; N6-N7-C8-F9 -156°, 2.22

**OCc1ncno1**

1: H8-O1-C2-C3 -15°; O1-C2-C3-N4 9°; hydrogen bond O1-H···N4 2.20 Å, 0.00
2: H8-O1-C2-C3 -62°; O1-C2-C3-N4 -132°, 1.18
3: H8-O1-C2-C3 172°; O1-C2-C3-N4 123°, 2.67

**OCc1ncon1**

1: H8-O1-C2-C3 -52°; O1-C2-C3-N4 49°, 0.00
2: H8-O1-C2-C3 -169°; O1-C2-C3-N4 68°, 2.38

**OCc1nnc(B(O)O)[nH]1**

1: H11-O1-C2-C3 -71°; O1-C2-C3-N4 139°; N5-C6-B7-O8 -179°; C6-B7-O8-H14 -180°; C6-B7-O9-H15 0°, 0.00
2: H11-O1-C2-C3 174°; O1-C2-C3-N4 164°; N5-C6-B7-O8 0°; C6-B7-O8-H14 0°; C6-B7-O9-H15 180°, 0.24
3: H11-O1-C2-C3 67°; O1-C2-C3-N4 104°; N5-C6-B7-O8 -180°; C6-B7-O8-H14 180°; C6-B7-O9-H15 0°, 3.41